Computed geometry (gas phase, Å, at the energy minimum):

30
C9H18O2Si
H -0.76 -2.65 -2.04
C 2.76 0.89 2.39
H -2.37 1.93 -2.36
Si -1.77 -0.42 -1.82
C 1.50 0.32 1.77
H 1.77 -0.44 1.03
C -0.33 1.20 0.23
H -0.80 2.05 -0.23
C -0.85 -1.79 -2.70
C -3.49 -0.95 -1.36
O 0.74 -0.28 2.80
H -4.03 -0.16 -0.85
H -3.45 -1.82 -0.69
H 3.10 -0.71 3.79
H -4.06 -1.23 -2.25
H -0.78 1.52 -3.02
H 0.15 -1.47 -2.99
H 0.99 2.43 1.28
H 2.46 1.62 3.15
C 3.64 -0.18 3.01
C 0.70 1.40 1.08
H 3.94 -0.91 2.26
C -1.79 1.14 -2.85
H 4.54 0.25 3.44
H -1.39 -2.10 -3.59
H -2.25 0.95 -3.82
O -0.66 -1.13 0.54
C -0.83 -0.14 -0.17
H 0.05 -0.77 2.34
H 3.31 1.44 1.62

Structure: CC[C@@H](O)/C=C\C(=O)[Si](C)(C)C